Reaction enthalpies from bond strengths, calculated (isolated molecules, 298.15 K, bond dissociation enthalpies in kJ/mol, ±2 kJ/mol):

N#CC1CCN(F)C(=O)C1 + ClCl (chlorine) -> Cl (hydrogen chloride) + N#CC1CC(=O)N(F)C(Cl)C1; broken H-C in N#CC1CCN(F)C(=O)C1 396.2, Cl-Cl in ClCl (chlorine) 242.0; formed H-Cl in Cl (hydrogen chloride) 431.1, C-Cl in N#CC1CC(=O)N(F)C(Cl)C1 332.6; ΔH 638.2 - 763.7 = -125.5 kJ/mol